# Geometry and vibrations of CC(C)(C)c1cc(Br)cc2oc(S(C)(=O)=O)cc12, C13H15BrO3S, calculated (gas phase, Å, at the energy minimum)

Vibrational wavenumbers, cm⁻¹: 34, 49, 64, 81, 109, 126, 130, 187, 209, 212, 215, 225, 245, 272, 280, 310, 318, 341, 345, 355, 364, 386, 401, 436, 502, 522, 549, 568, 588, 630, 651, 658, 746, 776, 782, 826, 864, 868, 888, 897, 946, 948, 954, 963, 977, 982, 999, 1051, 1053, 1098, 1123, 1187, 1199, 1237, 1245, 1246, 1264, 1310, 1321, 1354, 1362, 1395, 1402, 1404, 1420, 1434, 1459, 1463, 1488, 1491, 1493, 1503, 1511, 1515, 1529, 1582, 1623, 1641, 3033, 3036, 3040, 3060, 3108, 3109, 3114, 3115, 3131, 3135, 3166, 3179, 3231, 3232, 3283
Zero-point energy: 7.015 eV
Entropy at 298.15 K (vibrations below 60 cm^-1 counted as 60): 572.0 J/(mol K)
Rotational constants (GHz): 0.429, 0.165, 0.126

33
CC(C)(C)c1cc(Br)cc2oc(S(C)(=O)=O)cc12 C13H15BrO3S
C 2.7270 1.5348 1.8461
C 1.7671 0.4765 1.3059
C 1.1910 -0.2890 2.5037
C 2.5705 -0.4734 0.4090
C 0.6307 1.0947 0.5019
C 0.5297 2.4648 0.3007
C -0.5195 3.0321 -0.4389
Br -0.5528 4.9080 -0.6450
C -1.5234 2.2815 -1.0157
C -1.4099 0.9160 -0.8063
O -2.2956 -0.0033 -1.2855
C -1.8213 -1.2107 -0.8623
S -2.7526 -2.6380 -1.2633
C -2.6452 -2.6965 -3.0212
O -2.0230 -3.7377 -0.7122
O -4.1171 -2.4054 -0.9124
C -0.6809 -1.1097 -0.1431
C -0.3830 0.3014 -0.0818
H 2.2246 2.2269 2.5220
H 3.1924 2.1067 1.0432
H 3.5206 1.0399 2.4054
H 0.6357 0.3848 3.1564
H 0.5195 -1.0890 2.2002
H 2.0030 -0.7325 3.0811
H 1.9590 -1.2791 0.0082
H 3.0038 0.0697 -0.4311
H 3.3831 -0.9208 0.9824
H 1.2665 3.1326 0.7168
H -2.3335 2.7173 -1.5783
H -3.0561 -1.7744 -3.4233
H -1.6072 -2.8336 -3.3090
H -3.2487 -3.5475 -3.3295
H -0.1544 -1.9471 0.2759